Electron affinities of radicals, computed (gas phase, 298.15 K, ±0.5 kcal/mol)

radical	anion	electron affinity (kcal/mol)
FC1=CC(Cl)=N[N]1	Fc1cc(Cl)n[n-]1	78.7
[S]c1cc(Br)[nH]n1	[S-]c1cc(Br)[nH]n1	56.2
SC1=N[N]C(Br)=C1	Sc1cc(Br)[n-]n1	73.5
[CH2]C(=O)OCC=NO	[CH2-]C(=O)OCC=NO	45.9
CC(=O)OCC=N[O]	CC(=O)OCC=N[O-]	44.0
COC(=O)O[CH]C(=O)O	COC(=O)O[CH-]C(=O)O	43.8
COC(=O)OCC([O])=O	COC(=O)OCC(=O)[O-]	89.7
CCOC1=N[N]N=C1	CCOc1cn[n-]n1	66.8
CC1C[CH]C(=O)O1	CC1C[CH-]C(=O)O1	39.1
CC(C)[N]C(=S)NCN	CC(C)[N-]C(=S)NCN	67.3
CC(C)NC(=S)[N]CN	CC(C)NC(=S)[N-]CN	68.5
CCC([O])COOC	CCC([O-])COOC	50.4
[CH2]C(=O)c1ncsn1	[CH2-]C(=O)c1ncsn1	50.4
CN(C)[CH]C(=O)Cl	CN(C)[CH-]C(=O)Cl	41.9